## Reaction energies, computed (isolated molecules, 298.15 K, machine-learned potential, ±0.03 eV)

| reaction | type | heat of reaction (eV) | Gibbs energy of reaction (eV) |
| --- | --- | --- | --- |
| CP(C)(=O)CC=O + methylamine, CN → CN=CCP(C)(C)=O + water, O | imine formation with methylamine | -0.257 | -0.197 |
| CN(C)CNC(=O)C(N)C(C)(C)C + methane, C → CC(N)C(C)(C)C + CN(C)CNC=O | exchange of groups with methane | 0.475 | 0.334 |
| O=P(O)(O)Oc1cccc(Oc2ccccc2)c1 + chlorine, ClCl → O=P(O)(O)Oc1cccc(Oc2ccc(Cl)cc2)c1 + hydrogen chloride, Cl | chlorination of the aromatic ring | -1.245 | -1.213 |